# Geometry (computed, gas phase, Å, at the energy minimum)

## COC(=O)c1cc(C(C)=O)n(/C(=C\c2nnns2)C(=O)O)n1, C11H9N5O5S

31
COC(=O)c1cc(C(C)=O)n(/C(=C\c2nnns2)C(=O)O)n1 C11H9N5O5S
C -3.2470 2.1209 -3.2788
O -2.6463 1.4779 -2.1469
C -1.4101 1.0076 -2.3797
O -0.8310 1.1041 -3.4267
C -0.8735 0.3622 -1.1607
C -1.4647 0.2552 0.1101
C -0.5404 -0.4276 0.8717
C -0.5608 -0.8572 2.2827
C -1.7658 -0.4673 3.0895
O 0.3640 -1.4958 2.7440
N 0.5233 -0.6762 0.0472
C 1.7177 -1.3869 0.3336
C 2.9132 -0.7904 0.3849
C 3.1853 0.6303 0.2904
N 4.3988 1.0779 0.5537
N 4.4610 2.4214 0.4778
N 3.3641 3.0126 0.1739
S 2.1298 1.9142 -0.0707
C 1.6269 -2.8611 0.5297
O 2.5588 -3.5525 0.8343
O 0.3883 -3.3218 0.2967
N 0.3312 -0.2072 -1.1921
H -4.2233 2.4486 -2.9425
H -2.6424 2.9665 -3.5944
H -3.3374 1.4191 -4.1032
H -2.4251 0.6271 0.4166
H -2.6657 -0.8919 2.6450
H -1.8788 0.6165 3.0950
H -1.6467 -0.8326 4.1040
H 3.7742 -1.4185 0.5686
H 0.4224 -4.2752 0.4461

Rotational constants (GHz): 0.295, 0.227, 0.166

## C=CCN/C=C/CN, C6H12N2

20
C=CCN/C=C/CN C6H12N2
C -2.0178 -1.4127 -3.0189
C -2.1615 -1.1339 -1.7248
C -1.0189 -0.8271 -0.8119
N -1.1877 0.4890 -0.2277
C -0.2117 0.9583 0.6403
C 0.7742 0.2425 1.1978
C 1.7169 0.8303 2.1959
N 3.0984 0.6862 1.7279
H -2.8686 -1.6377 -3.6452
H -1.0392 -1.4314 -3.4803
H -3.1491 -1.1147 -1.2787
H -0.9962 -1.5506 0.0068
H -0.0681 -0.9194 -1.3516
H -1.5070 1.1788 -0.8882
H -0.3307 2.0032 0.9039
H 0.9292 -0.7967 0.9381
H 1.6450 0.2922 3.1435
H 1.4244 1.8685 2.3947
H 3.2227 1.2104 0.8718
H 3.7456 1.0649 2.4067

Rotational constants (GHz): 6.385, 0.688, 0.650

## C=CCN/C=C\CN, C6H12N2

20
C=CCN/C=C\CN C6H12N2
C 1.1542 3.2564 -0.7554
C 0.4317 2.2683 -1.2787
C 0.8526 0.8335 -1.2609
N -0.1469 0.0187 -0.5932
C -0.0748 -1.3526 -0.7541
C -0.5982 -2.2604 0.0868
C -1.3199 -1.8939 1.3505
N -0.5447 -0.9278 2.1476
H 2.1045 3.0590 -0.2765
H 0.8188 4.2825 -0.7932
H -0.5261 2.4766 -1.7410
H 1.8428 0.7501 -0.7957
H 0.9437 0.4667 -2.2860
H -0.3001 0.2743 0.3759
H 0.4124 -1.6782 -1.6658
H -0.5328 -3.3025 -0.1868
H -2.2715 -1.4104 1.1101
H -1.5573 -2.8050 1.9062
H 0.3427 -1.3421 2.4024
H -1.0312 -0.7131 3.0078

Rotational constants (GHz): 4.124, 0.930, 0.802

## COC(=O)[C@@]1(N)O[C@@H]2CC[C@H]2[C@](C)([N+](=O)[O-])[C@@H]1Cl, C10H15ClN2O5

33
COC(=O)[C@@]1(N)O[C@@H]2CC[C@H]2[C@](C)([N+](=O)[O-])[C@@H]1Cl C10H15ClN2O5
C 0.5212 -3.4585 1.4494
O 0.7342 -2.4673 0.4347
C -0.3854 -1.9606 -0.0854
O -1.4935 -2.2741 0.2558
C -0.0839 -0.9646 -1.2348
N 0.2159 -1.8045 -2.3528
O -1.2403 -0.1883 -1.5091
C -1.4509 0.7129 -0.4477
C -2.4218 1.8960 -0.4508
C -1.3623 2.5920 0.4703
C -0.3232 1.7007 -0.2394
C 0.9155 0.9789 0.2115
C 0.8473 0.4079 1.6232
N 2.1278 1.9003 0.2403
O 1.9233 3.0995 0.1762
O 3.2195 1.3718 0.3721
C 1.1690 -0.0957 -0.8839
Cl 1.7278 0.7210 -2.3794
H 1.5106 -3.7767 1.7550
H -0.0231 -3.0268 2.2857
H -0.0465 -4.2912 1.0443
H -0.6143 -2.3348 -2.5873
H 0.4571 -1.2312 -3.1511
H -1.6437 0.1500 0.4698
H -2.4574 2.3822 -1.4235
H -3.4236 1.7319 -0.0664
H -1.5139 2.3204 1.5139
H -1.2308 3.6644 0.3794
H -0.1190 2.1648 -1.2038
H -0.0304 -0.2186 1.7563
H 0.7806 1.2322 2.3325
H 1.7374 -0.1776 1.8375
H 1.9771 -0.7562 -0.5924

Rotational constants (GHz): 0.516, 0.361, 0.326

## CO[C@@H]1CCC[C@@H](S(C)(=O)=O)C1, C8H16O3S

28
CO[C@@H]1CCC[C@@H](S(C)(=O)=O)C1 C8H16O3S
C 0.2970 -3.1216 0.3360
O 0.3396 -2.1681 -0.7034
C -0.8560 -1.4140 -0.8325
C -0.7398 -0.6325 -2.1295
C 0.3835 0.3962 -2.0595
C 0.2127 1.3308 -0.8632
C 0.1003 0.5200 0.4240
S -0.1557 1.5443 1.8611
C 1.2991 2.5438 1.9628
O -0.1682 0.6855 3.0128
O -1.2710 2.4142 1.6107
C -1.0622 -0.4680 0.3488
H 1.1976 -3.7228 0.2503
H 0.2773 -2.6549 1.3235
H -0.5780 -3.7707 0.2361
H -1.7066 -2.1046 -0.8862
H -0.5682 -1.3287 -2.9499
H -1.6918 -0.1282 -2.3127
H 0.4078 0.9828 -2.9781
H 1.3393 -0.1238 -1.9812
H 1.0545 2.0225 -0.8148
H -0.6956 1.9273 -0.9742
H 1.0270 -0.0250 0.6209
H 1.1778 3.1302 2.8705
H 1.3587 3.1985 1.0993
H 2.1713 1.9010 2.0438
H -1.1570 -1.0173 1.2836
H -1.9934 0.0832 0.2010

Rotational constants (GHz): 1.347, 0.570, 0.479

## CO[C@@H]1CCC[C@H](S(C)(=O)=O)C1, C8H16O3S

28
CO[C@@H]1CCC[C@H](S(C)(=O)=O)C1 C8H16O3S
C 1.2956 -2.3576 2.2930
O 0.9415 -0.9928 2.3573
C 1.0452 -0.3258 1.1160
C 1.0872 1.1629 1.4028
C 1.1523 1.9788 0.1162
C -0.0075 1.6447 -0.8187
C -0.0222 0.1454 -1.0899
S -1.2510 -0.3344 -2.2915
C -2.8132 0.0282 -1.5472
O -1.1039 0.5228 -3.4331
O -1.1684 -1.7587 -2.4505
C -0.1256 -0.6666 0.1961
H 1.2257 -2.7506 3.3027
H 2.3206 -2.4777 1.9301
H 0.6253 -2.9286 1.6468
H 1.9816 -0.6255 0.6221
H 1.9416 1.3763 2.0441
H 0.1870 1.4225 1.9665
H 2.0951 1.7773 -0.3996
H 1.1430 3.0433 0.3493
H -0.9464 1.9366 -0.3396
H 0.0716 2.1918 -1.7564
H 0.8937 -0.1339 -1.6242
H -2.8855 1.0917 -1.3394
H -2.9398 -0.5691 -0.6494
H -3.5500 -0.2572 -2.2946
H -1.0454 -0.4150 0.7308
H -0.1482 -1.7293 -0.0399

Rotational constants (GHz): 1.345, 0.516, 0.421